Computed bonds broken and formed (isolated molecules, 298.15 K, bond dissociation enthalpies in kJ/mol, machine-learned potential, ±3 kJ/mol):

C=CC(OC(=O)C[Si](C)(C)C)OC(F)(F)F + methane (C) -> COC(=O)C[Si](C)(C)C + C=CCOC(F)(F)F
Broken: O-C in C=CC(OC(=O)C[Si](C)(C)C)OC(F)(F)F 316.2, C-H in methane (C) 438.0
Formed: O-C in COC(=O)C[Si](C)(C)C 361.0, C-H in C=CCOC(F)(F)F 352.2
ΔH = 754.2 - 713.2 = 41.0 kJ/mol